**Conformers, calculated (gas phase, atoms numbered as in the SMILES, hydrogens last, from a machine-learned potential, ±0.004 eV)**

CCC(=O)/N=C/OC(C)=O

| conformer | shape | ΔE (eV) |
| --- | --- | --- |
| 1 | C1-C2-C3-O4 4°; C2-C3-N5-C6 137°; N5-C6-O7-C8 174°; C6-O7-C8-C9 177° | 0.000 |
| 2 | C1-C2-C3-O4 -125°; C2-C3-N5-C6 -136°; N5-C6-O7-C8 -174°; C6-O7-C8-C9 -177° | 0.036 |
| 3 | C1-C2-C3-O4 0°; C2-C3-N5-C6 -178°; N5-C6-O7-C8 179°; C6-O7-C8-C9 179° | 0.043 |
| 4 | C1-C2-C3-O4 6°; C2-C3-N5-C6 136°; N5-C6-O7-C8 44°; C6-O7-C8-C9 -162° | 0.178 |
| 5 | C1-C2-C3-O4 -102°; C2-C3-N5-C6 145°; N5-C6-O7-C8 -14°; C6-O7-C8-C9 -48° | 0.219 |

CCC(=O)/N=C\OC(C)=O

| conformer | shape | ΔE (eV) |
| --- | --- | --- |
| 1 | C1-C2-C3-O4 -2°; C2-C3-N5-C6 -98°; N5-C6-O7-C8 -179°; C6-O7-C8-C9 179° | 0.000 |
| 2 | C1-C2-C3-O4 -122°; C2-C3-N5-C6 -106°; N5-C6-O7-C8 -179°; C6-O7-C8-C9 179° | 0.033 |

CCC(=O)/N=C\c1ccc(N)cc1

| conformer | shape | ΔE (eV) |
| --- | --- | --- |
| 1 | C1-C2-C3-O4 -7°; C2-C3-N5-C6 -89°; N5-C6-C7-C8 -15°; C9-C10-N11-H22 -159° | 0.000 |
| 2 | C1-C2-C3-O4 -5°; C2-C3-N5-C6 -89°; N5-C6-C7-C8 164°; C9-C10-N11-H22 -160° | 0.004 |
| 3 | C1-C2-C3-O4 109°; C2-C3-N5-C6 -90°; N5-C6-C7-C8 -15°; C9-C10-N11-H22 -24° | 0.055 |
| 4 | C1-C2-C3-O4 -82°; C2-C3-N5-C6 95°; N5-C6-C7-C8 -165°; C9-C10-N11-H22 160° | 0.063 |

CCC(=O)/N=C/c1cccs1

| conformer | shape | ΔE (eV) |
| --- | --- | --- |
| 1 | C1-C2-C3-O4 0°; C2-C3-N5-C6 179°; N5-C6-C7-C8 -180° | 0.000 |
| 2 | C1-C2-C3-O4 112°; C2-C3-N5-C6 178°; N5-C6-C7-C8 -180° | 0.039 |
| 3 | C1-C2-C3-O4 0°; C2-C3-N5-C6 180°; N5-C6-C7-C8 0° | 0.068 |
| 4 | C1-C2-C3-O4 -174°; C2-C3-N5-C6 -180°; N5-C6-C7-C8 180° | 0.105 |
| 5 | C1-C2-C3-O4 115°; C2-C3-N5-C6 177°; N5-C6-C7-C8 1° | 0.109 |

CCC(=O)/N=C\c1cccs1

| conformer | shape | ΔE (eV) |
| --- | --- | --- |
| 1 | C1-C2-C3-O4 -7°; C2-C3-N5-C6 -100°; N5-C6-C7-C8 169° | 0.000 |
| 2 | C1-C2-C3-O4 -6°; C2-C3-N5-C6 -92°; N5-C6-C7-C8 -15° | 0.014 |

CC/C=N/C(=O)CC#N

| conformer | shape | ΔE (eV) |
| --- | --- | --- |
| 1 | C1-C2-C3-N4 0°; C3-N4-C5-O6 60°; N4-C5-C7-C8 48° | 0.000 |
| 2 | C1-C2-C3-N4 -1°; C3-N4-C5-O6 -43°; N4-C5-C7-C8 -176° | 0.037 |
| 3 | C1-C2-C3-N4 119°; C3-N4-C5-O6 42°; N4-C5-C7-C8 172° | 0.061 |
| 4 | C1-C2-C3-N4 118°; C3-N4-C5-O6 -42°; N4-C5-C7-C8 -175° | 0.062 |